Calculated acidities (gas phase, 298.15 K, machine-learned potential, ±1.9 kJ/mol)

O=C(S)C(=O)S

ion formed,atom,deprotonation enthalpy (kJ/mol)
O=C([S-])C(=O)S,S,1350.3

O=C(S)C(=O)[N+](=O)[O-]

ion formed,atom,deprotonation enthalpy (kJ/mol)
O=C([S-])C(=O)[N+](=O)[O-],S,1290.8

O=C([SiH3])C(=O)Cc1ccccc1

ion formed,atom,deprotonation enthalpy (kJ/mol)
O=C([SiH3])C(=O)[CH-]c1ccccc1,C,1378.8